**Reaction thermochemistry (computed, gas phase, 298.15 K, machine-learned potential, ±3 kJ/mol)**

reaction: type; heat of reaction (kJ/mol)
CN(COC(F)(F)F)N=O + ClCl → O=NN(CCl)COC(F)(F)F + Cl: chlorination of a saturated carbon; -109
SC1COC(Cc2ccccc2)C1 + O[N+](=O)[O-] → O=[N+]([O-])c1ccc(CC2CC(S)CO2)cc1 + O: nitration of the aromatic ring with nitric acid; -128
NC(=O)C1CCO1 + C → CC1CCO1 + NC=O: exchange of groups with methane; 36